Calculated positions (Å), relaxed molecules. Atoms in the order of the SMILES, hydrogens last

CSCC[N+](C)(C)[O-]

atom	x (Å)	y (Å)	z (Å)
C1	-0.170	-2.094	2.545
S2	1.370	-1.217	2.224
C3	0.729	0.140	1.223
C4	0.464	-0.299	-0.202
N5	-0.414	0.674	-0.934
C6	-0.689	0.130	-2.285
C7	0.261	1.989	-1.071
O8	-1.594	0.834	-0.264
H9	-0.874	-1.447	3.063
H10	-0.621	-2.466	1.629
H11	0.079	-2.939	3.183
H12	1.485	0.922	1.269
H13	-0.199	0.515	1.652
H14	1.393	-0.433	-0.759
H15	-0.099	-1.228	-0.210
H16	-1.217	-0.807	-2.147
H17	-1.337	0.841	-2.788
H18	0.239	-0.018	-2.837
H19	0.398	2.393	-0.076
H20	-0.415	2.630	-1.628
H21	1.214	1.880	-1.589

Bonds of each atom but hydrogen, with their lengths:
C1: S2 1.801, H9 1.087, H10 1.087, H11 1.088
S2: C1 1.801, C3 1.804
C3: S2 1.804, C4 1.514, H12 1.089, H13 1.089
C4: C3 1.514, N5 1.501, H14 1.091, H15 1.086
N5: C4 1.501, C6 1.482, C7 1.484, O8 1.366
C6: N5 1.482, H16 1.084, H17 1.086, H18 1.090
C7: N5 1.484, H19 1.083, H20 1.085, H21 1.090
O8: N5 1.366

Angles: C1–S2–C3 99°, S2–C3–C4 111°, C3–C4–N5 112°, C4–N5–C6 108°, C4–N5–C7 111°, C4–N5–O8 110°, C6–N5–C7 109°, C6–N5–O8 109°, C7–N5–O8 110°

C#C/C=N\OC(=O)CC1CC1

atom	x (Å)	y (Å)	z (Å)
C1	-1.211	4.017	1.868
C2	-0.684	3.852	0.795
C3	-0.066	3.726	-0.483
N4	0.371	2.646	-1.020
O5	0.151	1.565	-0.162
C6	0.621	0.375	-0.681
O7	1.143	0.259	-1.744
C8	0.373	-0.710	0.336
C9	0.690	-2.072	-0.205
C10	-0.366	-2.811	-0.971
C11	0.026	-3.270	0.409
H12	-1.673	4.147	2.814
H13	0.069	4.610	-1.090
H14	0.978	-0.475	1.216
H15	-0.668	-0.648	0.657
H16	1.705	-2.201	-0.550
H17	-1.326	-2.328	-1.083
H18	-0.057	-3.408	-1.813
H19	0.601	-4.178	0.497
H20	-0.675	-3.096	1.213

Bonds of each atom but hydrogen, with their lengths:
C1: C2 1.207, H12 1.061
C2: C1 1.207, C3 1.425
C3: C2 1.425, N4 1.283, H13 1.081
N4: C3 1.283, O5 1.398
O5: N4 1.398, C6 1.381
C6: O5 1.381, O7 1.190, C8 1.508
O7: C6 1.190
C8: C6 1.508, C9 1.499, H14 1.093, H15 1.091
C9: C8 1.499, C10 1.499, C11 1.501, H16 1.080
C10: C9 1.499, C11 1.506, H17 1.080, H18 1.077
C11: C9 1.501, C10 1.506, H19 1.078, H20 1.081

Angles: C1–C2–C3 177°, C2–C3–N4 127°, C3–N4–O5 110°, N4–O5–C6 112°, O5–C6–O7 125°, O5–C6–C8 108°, O7–C6–C8 127°, C6–C8–C9 112°, C8–C9–C10 119°, C8–C9–C11 119°, C10–C9–C11 60°, C9–C10–C11 60°, C9–C11–C10 60°